# Calculated isomers (isolated molecules, 298.15 K)

## C10H17N (±0.2 kcal/mol)

| isomer | enthalpy above the lowest of these (kcal/mol) |
| --- | --- |
| C#C/C=C/N(C)CC(C)(C)C | 0.0 |
| C#C/C=C\N(C)CC(C)(C)C | 1.7 |

## C11H15N5O6S (±0.3 kcal/mol)

| isomer | enthalpy above the lowest of these (kcal/mol) |
| --- | --- |
| CNc1ncnc(/C=N/O)c1OCC/C(=N\O)S(=O)(=O)CC=O | 0.0 |
| CNc1ncnc(/C=N/O)c1OCC/C(=N/O)S(=O)(=O)CC=O | 3.5 |
| CNc1ncnc(/C=N\O)c1OCC/C(=N\O)S(=O)(=O)CC=O | 3.7 |
| CNc1ncnc(/C=N\O)c1OCC/C(=N/O)S(=O)(=O)CC=O | 7.1 |

## C8H9Cl2N3O2 (±0.7 kcal/mol)

| isomer | enthalpy above the lowest of these (kcal/mol) |
| --- | --- |
| COC(=O)[C@H](N)c1nc(Cl)cc(N)c1Cl | 0.0 |
| NCCNc1c(Cl)ccc(Cl)c1[N+](=O)[O-] | 82.0 |